# Calculated reaction thermochemistry (isolated molecules, 298.15 K, ±3 kJ/mol)

| reaction | type | ΔH (kJ/mol) | ΔG (kJ/mol) |
| --- | --- | --- | --- |
| C#CC1CCCC(NC(C)=O)O1 + hydrogen ([H][H]) → C=CC1CCCC(NC(C)=O)O1 | hydrogenation of the C#C bond to C=C | -177.7 | -140.3 |
| C#CC1CCCC(NC(C)=O)O1 + chlorine (ClCl) → C#CC1CCCC(NC(=O)CCl)O1 + hydrogen chloride (Cl) | chlorination of a saturated carbon | -110.3 | -108.1 |
| C#CC1CCCC(NC(C)=O)O1 + methane (C) → C#CC1CCCC(NC=O)O1 + ethane (CC) | exchange of groups with methane | 40.3 | 35.9 |
| C#CC1CCCC(NC(C)=O)O1 + chlorine (ClCl) → C#CC1CC(Cl)CC(NC(C)=O)O1 + hydrogen chloride (Cl) | chlorination of a saturated carbon | -124.4 | -121.8 |
| CON1CCN(OC(C)=O)CC1 + chlorine (ClCl) → CC(=O)ON1CCN(OCCl)CC1 + hydrogen chloride (Cl) | chlorination of a saturated carbon | -131.8 | -124.8 |
| CON1CCN(OC(C)=O)CC1 + chlorine (ClCl) → CON1CCN(OC(=O)CCl)CC1 + hydrogen chloride (Cl) | chlorination of a saturated carbon | -98.4 | -92.8 |
| CON1CCN(OC(C)=O)CC1 + methane (C) → ethane (CC) + CON1CCN(OC=O)CC1 | exchange of groups with methane | 35.8 | 34.6 |
| CP(C)CC(=O)NCCCl + methane (C) → CCNC(=O)CP(C)C + chloromethane (CCl) | exchange of groups with methane | 23.5 | 15.4 |
| CP(C)CC(=O)NCCCl + water (O) → CP(C)CC(=O)NCCO + hydrogen chloride (Cl) | exchange of chlorine for hydroxyl | 22.6 | 25.3 |
| CP(C)CC(=O)NCCCl + chlorine (ClCl) → CP(C)CC(=O)NC(Cl)CCl + hydrogen chloride (Cl) | chlorination of a saturated carbon | -116.5 | -113.8 |
| CP(C)CC(=O)NCCCl + water (O) → CP(C)CC(=O)O + NCCCl | hydrolysis of the C(=O)-N bond | 29.2 | 23.2 |
| C#CCOC(=O)C(N)NC(C)=O + methane (C) → C#CCOC=O + CC(=O)NC(C)N | exchange of groups with methane | 23.7 | 12.6 |
| C#CCOC(=O)C(N)NC(C)=O + chlorine (ClCl) → C#CCOC(=O)C(N)(Cl)NC(C)=O + hydrogen chloride (Cl) | chlorination of a saturated carbon | -135.9 | -131.5 |
| C#CCOC(=O)C(N)NC(C)=O + chlorine (ClCl) → C#CCOC(=O)C(N)NC(=O)CCl + hydrogen chloride (Cl) | chlorination of a saturated carbon | -111.1 | -105.7 |
| C#CCOC(=O)C(N)NC(C)=O + water (O) → hydroxymethylacetylene (C#CCO) + CC(=O)NC(N)C(=O)O | hydrolysis of the C(=O)-O bond | -5.5 | -7.9 |
| CP(C)c1[nH]ncc1Cl + chlorine (ClCl) → CP(C)c1[nH]nc(Cl)c1Cl + hydrogen chloride (Cl) | chlorination of the aromatic ring | -112.9 | -110.7 |
| CP(C)c1[nH]ncc1Cl + nitric acid (O[N+](=O)[O-]) → CP(C)c1[nH]nc([N+](=O)[O-])c1Cl + water (O) | nitration of the aromatic ring with nitric acid | -94.8 | -88.7 |
| CP(C)c1[nH]ncc1Cl + chlorine (ClCl) → CP(CCl)c1[nH]ncc1Cl + hydrogen chloride (Cl) | chlorination of a saturated carbon | -108.6 | -105.1 |
| C#CC1=CC2C=CCC1C2 + water (O) → C#CC1=CC2CC(O)CC1C2 | addition of water to the C=C bond | -43.0 | 4.6 |
| C#CC1=CC2C=CCC1C2 + chlorine (ClCl) → C#CC1=CC2C=CC(Cl)C1C2 + hydrogen chloride (Cl) | chlorination of a saturated carbon | -128.0 | -126.0 |
| C#CC1=CC2C=CCC1C2 + bromine (BrBr) → C#CC1=CC2CC1CC(Br)C2Br | addition of bromine to the C=C bond | -127.4 | -79.3 |
| C#CC1=CC2C=CCC1C2 + bromine (BrBr) → C#CC1(Br)C2CC=CC(C2)C1Br | addition of bromine to the C=C bond | -96.0 | -46.5 |